Enthalpies of isomers of C13H11BrN2S2 (calculated, gas phase, 298.15 K, machine-learned potential, ±1.2 kJ/mol)

isomer: ΔH relative to the lowest isomer listed (kJ/mol)
C#C[C@@H]1CC[C@@](Br)(C#CSc2ccnnc2)CS1: 6.1
C#C[C@@H]1CC[C@](Br)(C#CSc2ccnnc2)CS1: 0.0